Calculated conformers (isolated molecules, atoms numbered as in the SMILES, hydrogens last, machine-learned potential, ±0.4 kJ/mol):

**C=COC/C=C/C(F)F**

conformer	shape	relative energy (kJ/mol)
1	C1-C2-O3-C4 0°; C2-O3-C4-C5 -180°; O3-C4-C5-C6 2°; C5-C6-C7-F8 -4°	0.00
2	C1-C2-O3-C4 0°; C2-O3-C4-C5 -179°; O3-C4-C5-C6 -128°; C5-C6-C7-F8 -123°	0.68
3	C1-C2-O3-C4 6°; C2-O3-C4-C5 -82°; O3-C4-C5-C6 -2°; C5-C6-C7-F8 -122°	2.30
4	C1-C2-O3-C4 -1°; C2-O3-C4-C5 76°; O3-C4-C5-C6 -141°; C5-C6-C7-F8 -124°	3.33
5	C1-C2-O3-C4 -1°; C2-O3-C4-C5 -178°; O3-C4-C5-C6 -129°; C5-C6-C7-F8 -126°	4.13

**C=C[C@H]1CCC[C@H](C(C)(C)C)O1**

conformer	shape	relative energy (kJ/mol)
1	C1-C2-C3-C4 17°; C6-C7-C8-C9 -63°; C2 on C3 axial; C8 on C7 equatorial	0.00
2	C1-C2-C3-C4 -144°; C6-C7-C8-C9 -63°; C2 on C3 axial; C8 on C7 equatorial	0.18
3	C1-C2-C3-C4 119°; C6-C7-C8-C9 -63°; C2 on C3 axial; C8 on C7 equatorial	3.99
4	C1-C2-C3-C4 -130°; C6-C7-C8-C9 -66°	12.54
5	C1-C2-C3-C4 11°; C6-C7-C8-C9 -67°	13.53

**C=C[C@H]1CCC[C@@H](C(C)(C)C)O1**

conformer	shape	relative energy (kJ/mol)
1	C1-C2-C3-C4 -120°; C6-C7-C8-C9 -59°; C2 on C3 equatorial; C8 on C7 equatorial	0.00
2	C1-C2-C3-C4 112°; C6-C7-C8-C9 -59°; C2 on C3 equatorial; C8 on C7 equatorial	1.63
3	C1-C2-C3-C4 -113°; C6-C7-C8-C9 68°	20.18
4	C1-C2-C3-C4 120°; C6-C7-C8-C9 -54°	23.15
5	C1-C2-C3-C4 16°; C6-C7-C8-C9 176°	26.93

**OCc1cc(F)c(O[C@H]2NCCc3ccccc32)c2onnc12**

conformer	shape	relative energy (kJ/mol)
1	H24-O1-C2-C3 64°; O1-C2-C3-C4 130°; C5-C7-O8-C9 -78°; C7-O8-C9-N10 -180°	0.00
2	H24-O1-C2-C3 -72°; O1-C2-C3-C4 -13°; C5-C7-O8-C9 84°; C7-O8-C9-N10 72°	2.43
3	H24-O1-C2-C3 166°; O1-C2-C3-C4 89°; C5-C7-O8-C9 -79°; C7-O8-C9-N10 180°	8.36
4	H24-O1-C2-C3 -70°; O1-C2-C3-C4 -20°; C5-C7-O8-C9 -62°; C7-O8-C9-N10 -170°	10.65
5	H24-O1-C2-C3 65°; O1-C2-C3-C4 129°; C5-C7-O8-C9 -141°; C7-O8-C9-N10 58°	15.12

**F[C@H]([SiH3])CC1CC1**

conformer	shape	relative energy (kJ/mol)
1	F1-C2-C4-C5 67°; C2-C4-C5-C6 90°	0.00
2	F1-C2-C4-C5 -63°; C2-C4-C5-C6 -155°	0.19
3	F1-C2-C4-C5 -174°; C2-C4-C5-C6 149°	1.86
4	F1-C2-C4-C5 -74°; C2-C4-C5-C6 -48°	8.54

**C=C[C@H](Br)N/C=C/Oc1ccccc1**

conformer	shape	relative energy (kJ/mol)
1	C1-C2-C3-Br4 134°; C2-C3-N5-C6 -172°; C3-N5-C6-C7 -131°; C6-C7-O8-C9 -134°; C7-O8-C9-C10 23°	0.00
2	C1-C2-C3-Br4 136°; C2-C3-N5-C6 -170°; C3-N5-C6-C7 1°; C6-C7-O8-C9 -136°; C7-O8-C9-C10 -160°	1.76
3	C1-C2-C3-Br4 134°; C2-C3-N5-C6 -174°; C3-N5-C6-C7 -134°; C6-C7-O8-C9 -17°; C7-O8-C9-C10 120°	6.26
4	C1-C2-C3-Br4 -107°; C2-C3-N5-C6 -176°; C3-N5-C6-C7 -135°; C6-C7-O8-C9 -17°; C7-O8-C9-C10 -62°	8.83